Distorted molecules, calculated positions (Å), relaxed positions (Å), forces (eV/Å, ±0.009) and work on the way back, half of force times distance (eV). Atoms in the order of the SMILES, hydrogens last

**CC(=O)N/C=N\OC(=O)CCc1ccccc1**

{"atoms": ["C", "C", "O", "N", "C", "N", "O", "C", "O", "C", "C", "C", "C", "C", "C", "C", "C", "H", "H", "H", "H", "H", "H", "H", "H", "H", "H", "H", "H", "H", "H"],
 "positions": [[2.616, -1.375, -2.063], [1.327, -0.94, -2.809], [1.305, -0.49, -3.943], [0.266, -0.775, -2.12], [-0.896, -0.244, -2.661], [-2.102, -0.052, -2.013], [-1.889, -0.638, -0.825], [-2.768, -0.005, 0.095], [-3.479, 0.894, -0.031], [-2.535, -0.498, 1.413], [-1.723, 0.418, 2.539], [-0.375, 0.639, 1.863], [0.776, -0.133, 2.129], [1.895, 0.041, 1.476], [2.088, 1.229, 0.661], [1.044, 1.97, 0.354], [-0.209, 1.945, 1.108], [2.677, -0.865, -1.172], [2.192, -2.513, -1.679], [3.451, -1.448, -2.556], [0.238, -0.939, -1.141], [-0.945, 0.207, -3.62], [-2.095, -1.659, 1.546], [-3.666, -0.953, 2.053], [-2.152, 1.274, 2.615], [-1.479, -0.04, 3.214], [0.486, -1.069, 2.582], [2.858, -0.574, 1.827], [3.012, 1.419, 0.193], [1.11, 2.868, -0.402], [-0.973, 2.32, 0.79]],
 "relaxed_positions": [[2.52, -1.469, -2.048], [1.364, -0.878, -2.807], [1.405, -0.575, -3.977], [0.212, -0.725, -2.051], [-0.938, -0.208, -2.592], [-2.06, -0.054, -1.996], [-1.925, -0.586, -0.675], [-2.761, 0.006, 0.224], [-3.495, 0.918, -0.016], [-2.544, -0.608, 1.583], [-1.727, 0.362, 2.452], [-0.383, 0.666, 1.847], [0.707, -0.176, 2.074], [1.94, 0.082, 1.484], [2.098, 1.186, 0.651], [1.015, 2.023, 0.408], [-0.215, 1.765, 1.004], [2.722, -0.885, -1.151], [2.279, -2.486, -1.741], [3.393, -1.481, -2.692], [0.217, -0.935, -1.067], [-0.883, 0.094, -3.627], [-2.026, -1.56, 1.486], [-3.521, -0.772, 2.032], [-2.297, 1.283, 2.571], [-1.599, -0.079, 3.441], [0.592, -1.032, 2.727], [2.779, -0.571, 1.685], [3.059, 1.396, 0.202], [1.127, 2.88, -0.241], [-1.057, 2.418, 0.81]],
 "forces": [[-7.877, -4.342, 2.024], [5.281, 1.866, -3.059], [1.029, -0.9, -1.048], [-5.334, 0.176, 3.139], [-4.055, 1.518, 1.327], [5.184, -0.705, -4.156], [-2.297, 0.439, 3.46], [2.838, -2.473, 0.994], [-2.233, 3.038, -2.302], [-1.006, -6.409, 7.523], [-0.764, 2.091, -16.867], [0.516, 5.33, -0.869], [-5.238, -1.443, 0.475], [6.479, 1.284, -0.513], [1.194, -3.583, 1.134], [-4.164, 5.216, -0.598], [9.775, -9.856, 2.818], [0.31, 1.356, 1.866], [1.758, 2.683, -0.947], [4.132, -0.321, -3.022], [-0.051, -0.335, 0.726], [0.706, -0.173, -0.718], [-0.354, 3.175, -1.04], [2.785, 2.086, -2.232], [-2.927, 5.087, 1.101], [3.015, -8.838, 13.465], [0.723, -0.251, 0.706], [-2.241, 1.205, -1.245], [0.991, -0.045, -0.409], [0.207, -1.882, 1.443], [-8.387, 5.006, -3.176]],
 "work": [[0.597], [0.152], [0.108], [0.257], [0.158], [0.074], [0.312], [0.06], [0.037], [0.996], [0.677], [0.077], [0.199], [0.17], [0.077], [0.182], [0.711], [0.013], [0.142], [0.091], [0.027], [0.034], [0.176], [0.414], [0.211], [1.52], [0.085], [0.179], [0.022], [0.107], [0.566]]}

Sum of the work: 8.432 eV. Energy above the relaxed shape: 8.497 eV

**CP(C)[C@@H]1C[C@@H]1/C=C\c1ccc([N+](=O)[O-])cc1**

{"atoms": ["C", "P", "C", "C", "C", "C", "C", "C", "C", "C", "C", "C", "N", "O", "O", "C", "C", "H", "H", "H", "H", "H", "H", "H", "H", "H", "H", "H", "H", "H", "H", "H", "H"],
 "positions": [[-2.509, -3.282, -2.137], [-2.127, -1.507, -1.858], [-0.377, -1.486, -2.414], [-1.858, -1.567, -0.061], [-2.93, -1.058, 0.865], [-1.667, -0.263, 0.709], [-1.705, 1.031, 0.001], [-0.716, 1.938, -0.065], [0.575, 1.701, 0.439], [1.308, 2.974, 0.901], [2.596, 2.921, 1.409], [3.226, 1.688, 1.483], [4.592, 1.619, 2.008], [5.116, 0.516, 2.081], [5.127, 2.667, 2.342], [2.612, 0.521, 1.055], [1.321, 0.593, 0.553], [-1.749, -3.933, -1.701], [-2.569, -3.476, -3.207], [-3.476, -3.519, -1.694], [-0.336, -1.643, -3.492], [0.056, -0.51, -2.199], [0.216, -2.259, -1.922], [-1.266, -2.401, 0.307], [-3.086, -1.582, 1.796], [-3.821, -0.651, 0.407], [-0.961, -0.326, 1.526], [-2.639, 1.28, -0.489], [-0.934, 2.879, -0.554], [0.802, 3.928, 0.833], [3.115, 3.807, 1.743], [3.148, -0.413, 1.108], [0.848, -0.306, 0.186]],
 "relaxed_positions": [[-2.509, -3.282, -2.137], [-2.127, -1.507, -1.858], [-0.377, -1.486, -2.414], [-1.858, -1.567, -0.061], [-2.93, -1.058, 0.865], [-1.667, -0.263, 0.709], [-1.705, 1.031, 0.001], [-0.716, 1.938, -0.065], [0.642, 1.816, 0.481], [1.308, 2.974, 0.901], [2.596, 2.921, 1.409], [3.226, 1.688, 1.483], [4.592, 1.619, 2.008], [5.116, 0.516, 2.081], [5.127, 2.667, 2.342], [2.612, 0.521, 1.055], [1.321, 0.593, 0.553], [-1.749, -3.933, -1.701], [-2.569, -3.476, -3.207], [-3.476, -3.519, -1.694], [-0.336, -1.643, -3.492], [0.056, -0.51, -2.199], [0.216, -2.259, -1.922], [-1.266, -2.401, 0.307], [-3.086, -1.582, 1.796], [-3.821, -0.651, 0.407], [-0.961, -0.326, 1.526], [-2.639, 1.28, -0.489], [-0.934, 2.879, -0.554], [0.802, 3.928, 0.833], [3.115, 3.807, 1.743], [3.148, -0.413, 1.108], [0.848, -0.306, 0.186]],
 "forces": [[-0.021, -0.002, 0.024], [-0.008, -0.002, -0.015], [0.019, 0.006, -0.001], [0.0, -0.031, 0.028], [-0.01, 0.013, -0.018], [0.002, 0.026, -0.024], [-0.482, 0.027, -0.179], [-1.703, -0.872, -0.714], [3.278, 5.99, 1.989], [-0.791, -2.297, -0.621], [-0.846, 0.334, -0.279], [0.025, -0.764, -0.116], [-0.015, -0.094, -0.013], [0.017, 0.01, 0.007], [-0.01, 0.037, 0.005], [0.587, 0.584, 0.344], [-0.297, -2.545, -0.512], [0.001, -0.001, 0.0], [-0.001, 0.0, -0.011], [0.016, 0.007, -0.011], [-0.004, 0.0, 0.007], [0.003, -0.008, -0.003], [-0.005, 0.006, -0.006], [0.0, 0.014, -0.005], [0.003, 0.005, -0.004], [0.017, -0.008, 0.009], [0.0, 0.003, -0.02], [-0.07, -0.014, 0.077], [0.195, 0.005, 0.107], [-0.084, -0.063, -0.045], [-0.036, 0.001, -0.018], [-0.043, 0.004, -0.018], [0.265, -0.372, 0.039]],
 "work": [[0.0], [0.0], [0.0], [0.0], [0.0], [0.0], [0.0], [0.0], [0.496], [0.0], [0.0], [0.0], [0.0], [0.0], [0.0], [0.0], [0.0], [0.0], [0.0], [0.0], [0.0], [0.0], [0.0], [0.0], [0.0], [0.0], [0.0], [0.0], [0.0], [0.0], [0.0], [0.0], [0.0]]}

Sum of the work: 0.496 eV. Energy above the relaxed shape: 0.532 eV